# Conformers, calculated (isolated molecules, atoms numbered as in the SMILES, hydrogens last, ±0.1 kcal/mol)

## C=C(C)CC(=S)OC(F)(F)F

conformer: shape | energy above the lowest (kcal/mol)
1: C1-C2-C4-C5 -116°; C2-C4-C5-S6 -111°; C4-C5-O7-C8 -178°; C5-O7-C8-F9 61° | 0.00
2: C1-C2-C4-C5 -108°; C2-C4-C5-S6 95°; C4-C5-O7-C8 177°; C5-O7-C8-F9 -179° | 0.58
3: C1-C2-C4-C5 -8°; C2-C4-C5-S6 102°; C4-C5-O7-C8 176°; C5-O7-C8-F9 63° | 0.60
4: C1-C2-C4-C5 -11°; C2-C4-C5-S6 97°; C4-C5-O7-C8 -28°; C5-O7-C8-F9 -172° | 4.18
5: C1-C2-C4-C5 -126°; C2-C4-C5-S6 -96°; C4-C5-O7-C8 40°; C5-O7-C8-F9 46° | 4.56

## CC(=O)c1cccc(CCC(C)(C)C)c1

1: C1-C2-C4-C5 1°; C7-C8-C9-C10 89°; C8-C9-C10-C11 179°; C9-C10-C11-C12 61° | 0.00
2: C1-C2-C4-C5 180°; C7-C8-C9-C10 -90°; C8-C9-C10-C11 -179°; C9-C10-C11-C12 -60° | 0.14
3: C1-C2-C4-C5 178°; C7-C8-C9-C10 97°; C8-C9-C10-C11 -178°; C9-C10-C11-C12 63° | 0.18
4: C1-C2-C4-C5 2°; C7-C8-C9-C10 151°; C8-C9-C10-C11 -171°; C9-C10-C11-C12 -56° | 1.19

## NCC1(S(=O)(=O)Nc2ccc3ncncc3c2)CCCCC1

1: H23-N1-C2-C3 78°; N1-C2-C3-S4 66°; C2-C3-S4-O5 44°; C3-S4-N7-C8 -80°; S4-N7-C8-C9 138°; C2 on C3 axial; S4 on C3 equatorial; hydrogen bond N7-H···N1 2.15 Å | 0.00
2: H23-N1-C2-C3 79°; N1-C2-C3-S4 71°; C2-C3-S4-O5 178°; C3-S4-N7-C8 179°; S4-N7-C8-C9 -143°; C2 on C3 axial; S4 on C3 equatorial; hydrogen bond N7-H···N1 1.96 Å | 2.05
3: H23-N1-C2-C3 -66°; N1-C2-C3-S4 74°; C2-C3-S4-O5 178°; C3-S4-N7-C8 -72°; S4-N7-C8-C9 134°; C2 on C3 axial; S4 on C3 equatorial; hydrogen bond N1-H···O6 2.20 Å | 2.50
4: H23-N1-C2-C3 72°; N1-C2-C3-S4 71°; C2-C3-S4-O5 173°; C3-S4-N7-C8 71°; S4-N7-C8-C9 -135°; C2 on C3 axial; S4 on C3 equatorial; hydrogen bond N1-H···O6 2.19 Å | 2.60
5: H23-N1-C2-C3 73°; N1-C2-C3-S4 66°; C2-C3-S4-O5 167°; C3-S4-N7-C8 69°; S4-N7-C8-C9 50°; C2 on C3 equatorial; S4 on C3 axial; hydrogen bond N1-H···O6 2.17 Å | 4.00